Calculated positions (Å), relaxed molecules. Atoms in no particular order

| atom | x (Å) | y (Å) | z (Å) |
| --- | --- | --- | --- |
| H1 | 2.555 | 1.786 | 0.136 |
| C2 | 2.196 | -1.024 | -1.491 |
| H3 | -4.015 | 1.725 | 2.638 |
| O4 | 0.972 | -0.870 | -0.921 |
| C5 | -1.736 | -1.155 | -0.060 |
| H6 | -1.094 | -1.968 | 0.277 |
| H7 | 4.034 | 0.133 | -1.477 |
| C8 | -1.357 | 0.141 | 0.613 |
| H9 | -2.768 | -1.404 | 0.167 |
| C10 | 2.245 | 0.865 | -0.324 |
| H11 | -1.621 | -1.078 | -1.139 |
| H12 | 0.001 | 1.668 | 1.055 |
| C13 | -0.147 | 0.737 | 0.523 |
| C14 | 3.014 | 0.005 | -1.162 |
| C15 | 1.009 | 0.293 | -0.204 |
| C16 | -2.364 | 0.775 | 1.403 |
| C17 | -3.247 | 1.274 | 2.059 |
| H18 | 2.323 | -1.905 | -2.093 |

Bonds of each atom but hydrogen, with their lengths:
C2: O4 1.359, C14 1.355, H18 1.075
O4: C2 1.359, C15 1.367
C5: H6 1.089, C8 1.509, H9 1.086, H11 1.088
C8: C5 1.509, C13 1.352, C16 1.428
C10: H1 1.075, C14 1.426, C15 1.367
C13: C8 1.352, H12 1.082, C15 1.436
C14: C2 1.355, H7 1.075, C10 1.426
C15: O4 1.367, C10 1.367, C13 1.436
C16: C8 1.428, C17 1.208
C17: H3 1.062, C16 1.208

Double bond: C8=C13
Triple bond: C16#C17
Aromatic bonds: C2:O4, C2:C14, O4:C15, C10:C14, C10:C15

SMILES: C#C/C(C)=C/c1ccco1

Atoms in the order of the SMILES: C17, C16, C8, C5, C13, C15, C10, C14, C2, O4


| atom | x (Å) | y (Å) | z (Å) |
| --- | --- | --- | --- |
| H1 | 0.783 | -2.017 | 0.130 |
| O2 | 0.273 | 0.112 | -1.456 |
| H3 | -2.515 | 1.034 | 0.283 |
| H4 | -3.207 | -0.507 | -0.252 |
| H5 | 3.020 | -1.275 | 0.702 |
| H6 | 1.180 | 1.698 | 0.287 |
| C7 | -0.128 | 1.463 | 1.984 |
| H8 | -0.133 | 2.503 | 2.303 |
| H9 | -1.096 | 1.027 | 2.228 |
| H10 | -2.189 | 0.441 | -1.359 |
| H11 | 0.129 | -0.757 | -3.265 |
| H12 | 0.775 | -1.097 | 1.623 |
| H13 | 2.550 | -0.425 | -0.607 |
| N14 | 2.367 | -0.575 | 0.378 |
| C15 | -2.339 | 0.143 | -0.321 |
| O16 | -1.241 | -0.610 | 0.163 |
| H17 | 0.632 | 0.944 | 2.566 |
| C18 | 0.996 | -1.033 | 0.559 |
| C19 | 0.027 | -0.039 | -0.067 |
| H20 | 1.027 | -1.728 | -2.087 |
| H21 | -0.501 | 2.018 | -0.075 |
| C22 | 0.164 | -1.072 | -2.226 |
| H23 | -0.742 | -1.624 | -1.982 |
| C24 | 0.164 | 1.369 | 0.494 |

Bonds of each atom but hydrogen, with their lengths:
O2: C19 1.419, C22 1.417
C7: H8 1.088, H9 1.089, H17 1.089, C24 1.521
N14: H5 1.011, H13 1.013, C18 1.457
C15: H3 1.091, H4 1.087, H10 1.090, O16 1.417
O16: C15 1.417, C19 1.410
C18: H1 1.094, H12 1.089, N14 1.457, C19 1.523
C19: O2 1.419, O16 1.410, C18 1.523, C24 1.522
C22: O2 1.417, H11 1.086, H20 1.093, H23 1.089
C24: H6 1.088, C7 1.521, C19 1.522, H21 1.090

SMILES: CCC(CN)(OC)OC

Atoms in the order of the SMILES: C7, C24, C19, C18, N14, O2, C22, O16, C15


| atom | x (Å) | y (Å) | z (Å) |
| --- | --- | --- | --- |
| C1 | 2.002 | 0.780 | 0.336 |
| H2 | -0.619 | 3.258 | 1.503 |
| N3 | 1.281 | 2.540 | 1.809 |
| H4 | 3.141 | 1.672 | 1.921 |
| H5 | -0.759 | -2.777 | 0.487 |
| F6 | 1.440 | -2.145 | -0.555 |
| H7 | -0.423 | -1.141 | 1.009 |
| C8 | 2.199 | 1.664 | 1.388 |
| O9 | -2.509 | -0.960 | -1.293 |
| C10 | 0.494 | -0.170 | -1.460 |
| C11 | 0.116 | 2.542 | 1.157 |
| C12 | 0.783 | 0.786 | -0.339 |
| C13 | 0.234 | -1.594 | -0.995 |
| O14 | -2.976 | -1.472 | 0.835 |
| H15 | -3.852 | -1.209 | 0.522 |
| H16 | 2.787 | 0.093 | 0.050 |
| C17 | -0.741 | -1.739 | 0.154 |
| H18 | -1.139 | 1.754 | -0.395 |
| C19 | -0.176 | 1.697 | 0.094 |
| H20 | -0.383 | 0.161 | -2.014 |
| H21 | 1.335 | -0.208 | -2.153 |
| H22 | -0.094 | -2.192 | -1.845 |
| C23 | -2.142 | -1.344 | -0.211 |

Bonds of each atom but hydrogen, with their lengths:
C1: C8 1.388, C12 1.393, H16 1.082
N3: C8 1.337, C11 1.335
F6: C13 1.397
C8: C1 1.388, N3 1.337, H4 1.082
O9: C23 1.205
C10: C12 1.501, C13 1.520, H20 1.089, H21 1.090
C11: H2 1.083, N3 1.335, C19 1.389
C12: C1 1.393, C10 1.501, C19 1.392
C13: F6 1.397, C10 1.520, C17 1.514, H22 1.090
O14: H15 0.967, C23 1.344
C17: H5 1.090, H7 1.091, C13 1.514, C23 1.501
C19: C11 1.389, C12 1.392, H18 1.082
C23: O9 1.205, O14 1.344, C17 1.501

Double bond: O9=C23
Aromatic bonds: C1:C8, C1:C12, N3:C8, N3:C11, C11:C19, C12:C19

SMILES: O=C(O)C[C@H](F)Cc1ccncc1

Atoms in the order of the SMILES: O9, C23, O14, C17, C13, F6, C10, C12, C19, C11, N3, C8, C1


| atom | x (Å) | y (Å) | z (Å) |
| --- | --- | --- | --- |
| C1 | -2.178 | 1.855 | 0.267 |
| C2 | -1.231 | -0.735 | 0.737 |
| H3 | -1.031 | -2.491 | 1.953 |
| C4 | -1.349 | 0.179 | 1.777 |
| H5 | -1.767 | 4.225 | 1.435 |
| O6 | -2.642 | 3.087 | -0.062 |
| C7 | -1.600 | -0.334 | -0.550 |
| C8 | 3.571 | -0.725 | -1.745 |
| O9 | 0.752 | -2.092 | 1.131 |
| O10 | 2.709 | -1.906 | 0.262 |
| C11 | -1.817 | 1.472 | 1.558 |
| H12 | -2.355 | 1.266 | -1.777 |
| H13 | -3.445 | 3.714 | 1.747 |
| O14 | 2.676 | -0.817 | -2.829 |
| H15 | 3.410 | -2.853 | -1.450 |
| H16 | -0.963 | -2.799 | 0.203 |
| C17 | 3.614 | -1.959 | -0.863 |
| H18 | -1.068 | -0.116 | 2.780 |
| H19 | -1.899 | 2.156 | 2.387 |
| H20 | -1.503 | -1.032 | -1.370 |
| C21 | 1.421 | -2.062 | -0.011 |
| H22 | 1.862 | -1.206 | -2.488 |
| H23 | 3.359 | 0.145 | -1.114 |
| C24 | -2.740 | 4.038 | 0.979 |
| O25 | 0.936 | -2.166 | -1.116 |
| H26 | 4.561 | -0.585 | -2.179 |
| H27 | -3.104 | 4.950 | 0.516 |
| H28 | 4.586 | -2.046 | -0.386 |
| C29 | -2.070 | 0.945 | -0.786 |
| C30 | -0.693 | -2.106 | 0.995 |

Bonds of each atom but hydrogen, with their lengths:
C1: O6 1.357, C11 1.394, C29 1.396
C2: C4 1.390, C7 1.398, C30 1.495
C4: C2 1.390, C11 1.392, H18 1.083
O6: C1 1.357, C24 1.413
C7: C2 1.398, H20 1.081, C29 1.383
C8: O14 1.409, C17 1.517, H23 1.095, H26 1.090
O9: C21 1.324, C30 1.451
O10: C17 1.445, C21 1.326
C11: C1 1.394, C4 1.392, H19 1.078
O14: C8 1.409, H22 0.964
C17: C8 1.517, O10 1.445, H15 1.089, H28 1.086
C21: O9 1.324, O10 1.326, O25 1.211
C24: H5 1.091, O6 1.413, H13 1.092, H27 1.086
O25: C21 1.211
C29: C1 1.396, C7 1.383, H12 1.080
C30: C2 1.495, H3 1.086, O9 1.451, H16 1.086

Double bond: C21=O25
Aromatic bonds: C1:C11, C1:C29, C2:C4, C2:C7, C4:C11, C7:C29

SMILES: COc1ccc(COC(=O)OCCO)cc1

Atoms in the order of the SMILES: C24, O6, C1, C11, C4, C2, C30, O9, C21, O25, O10, C17, C8, O14, C7, C29


| atom | x (Å) | y (Å) | z (Å) |
| --- | --- | --- | --- |
| O1 | 3.054 | 1.255 | -0.709 |
| C2 | -1.980 | -0.910 | 0.843 |
| H3 | 0.508 | 2.424 | -0.093 |
| N4 | 0.735 | 1.470 | -0.323 |
| H5 | -2.216 | -1.551 | 1.680 |
| C6 | 1.195 | -0.471 | -0.880 |
| C7 | -0.729 | -0.159 | 0.852 |
| C8 | -0.096 | 0.271 | -0.431 |
| H9 | 1.190 | -0.779 | -1.920 |
| H10 | -2.432 | -1.174 | -0.105 |
| Cl11 | 1.742 | -1.828 | 0.098 |
| C12 | 1.924 | 0.872 | -0.638 |
| H13 | -0.067 | -0.250 | 1.704 |
| O14 | -1.972 | 0.491 | 1.135 |
| H15 | -0.856 | 0.338 | -1.210 |

Bonds of each atom but hydrogen, with their lengths:
O1: C12 1.195
C2: H5 1.080, C7 1.459, H10 1.083, O14 1.431
N4: H3 1.007, C8 1.463, C12 1.368
C6: C8 1.555, H9 1.085, Cl11 1.760, C12 1.547
C7: C2 1.459, C8 1.494, H13 1.083, O14 1.431
C8: N4 1.463, C6 1.555, C7 1.494, H15 1.090
Cl11: C6 1.760
C12: O1 1.195, N4 1.368, C6 1.547
O14: C2 1.431, C7 1.431

Double bond: O1=C12

SMILES: O=C1N[C@H]([C@@H]2CO2)[C@@H]1Cl

Atoms in the order of the SMILES: O1, C12, N4, C8, C7, C2, O14, C6, Cl11


| atom | x (Å) | y (Å) | z (Å) |
| --- | --- | --- | --- |
| H1 | 1.931 | -1.161 | 0.212 |
| H2 | -0.739 | -0.997 | -3.128 |
| C3 | -2.711 | 1.657 | 2.076 |
| H4 | 1.616 | 2.135 | -1.264 |
| C5 | 0.405 | -3.709 | -1.426 |
| H6 | -2.571 | 1.645 | 0.998 |
| C7 | 0.305 | 2.088 | 0.870 |
| C8 | 0.619 | -0.934 | -1.485 |
| C9 | -0.008 | 1.930 | 2.339 |
| C10 | -0.201 | -1.588 | -2.401 |
| H11 | -0.840 | 3.512 | 0.525 |
| S12 | -1.515 | 2.748 | 2.868 |
| C13 | 1.593 | 1.130 | -0.856 |
| H14 | 0.326 | -4.787 | -1.404 |
| H15 | 0.809 | 2.359 | 2.919 |
| H16 | -0.051 | 0.868 | 2.579 |
| H17 | -3.698 | 2.048 | 2.307 |
| H18 | 1.766 | -3.609 | 0.226 |
| O19 | 0.656 | 0.431 | -1.610 |
| C20 | -0.306 | -2.969 | -2.368 |
| H21 | -2.624 | 0.648 | 2.475 |
| H22 | -0.944 | -3.471 | -3.084 |
| O23 | 1.246 | 1.173 | 0.519 |
| N24 | -0.168 | 2.917 | 0.045 |
| H25 | 2.568 | 0.646 | -0.888 |
| C26 | 1.324 | -1.657 | -0.529 |
| C27 | 1.214 | -3.047 | -0.514 |

Bonds of each atom but hydrogen, with their lengths:
C3: H6 1.087, S12 1.802, H17 1.086, H21 1.089
C5: H14 1.081, C20 1.393, C27 1.387
C7: C9 1.510, O23 1.359, N24 1.262
C8: C10 1.393, O19 1.371, C26 1.391
C9: C7 1.510, S12 1.794, H15 1.090, H16 1.090
C10: H2 1.080, C8 1.393, C20 1.385
S12: C3 1.802, C9 1.794
C13: H4 1.085, O19 1.391, O23 1.419, H25 1.089
O19: C8 1.371, C13 1.391
C20: C5 1.393, C10 1.385, H22 1.082
O23: C7 1.359, C13 1.419
N24: C7 1.262, H11 1.018
C26: H1 1.079, C8 1.391, C27 1.394
C27: C5 1.387, H18 1.081, C26 1.394

Double bond: C7=N24
Aromatic bonds: C5:C20, C5:C27, C8:C10, C8:C26, C10:C20, C26:C27

SMILES: CSCC(=N)OCOc1ccccc1

Atoms in the order of the SMILES: C3, S12, C9, C7, N24, O23, C13, O19, C8, C26, C27, C5, C20, C10